Conformers of c1ccc(Cc2ccc(-c3ccccc3)s2)cc1 (calculated, isolated molecules, atoms numbered as in the SMILES, hydrogens last, machine-learned potential, ±0.1 kcal/mol)

conformer: shape, relative energy (kcal/mol)
- 1: C3-C4-C5-C6 -59°; C4-C5-C6-C7 118°; C8-C9-C10-C11 -154°, 0.00
- 2: C3-C4-C5-C6 -38°; C4-C5-C6-C7 116°; C8-C9-C10-C11 27°, 0.01
- 3: C3-C4-C5-C6 82°; C4-C5-C6-C7 6°; C8-C9-C10-C11 25°, 0.02
- 4: C3-C4-C5-C6 129°; C4-C5-C6-C7 116°; C8-C9-C10-C11 156°, 0.04
- 5: C3-C4-C5-C6 73°; C4-C5-C6-C7 -109°; C8-C9-C10-C11 28°, 0.24